# Conformers (computed, isolated molecules, atoms numbered as in the SMILES, hydrogens last, from a machine-learned potential, ±0.004 eV)

## COP(=O)(OC)O/C=C/CN

conformer: shape | energy above the lowest (eV)
1: C1-O2-P3-O4 -48°; O2-P3-O5-C6 -172°; O2-P3-O7-C8 97°; P3-O7-C8-C9 -164°; C8-C9-C10-N11 -116° | 0.000
2: C1-O2-P3-O4 48°; O2-P3-O5-C6 173°; O2-P3-O7-C8 -97°; P3-O7-C8-C9 166°; C8-C9-C10-N11 -114° | 0.002
3: C1-O2-P3-O4 -53°; O2-P3-O5-C6 -53°; O2-P3-O7-C8 -156°; P3-O7-C8-C9 -166°; C8-C9-C10-N11 -122° | 0.006
4: C1-O2-P3-O4 -179°; O2-P3-O5-C6 179°; O2-P3-O7-C8 -99°; P3-O7-C8-C9 169°; C8-C9-C10-N11 -119° | 0.008
5: C1-O2-P3-O4 -178°; O2-P3-O5-C6 179°; O2-P3-O7-C8 -98°; P3-O7-C8-C9 169°; C8-C9-C10-N11 -114° | 0.020

## COP(=O)(OC)O/C=C\CO

1: C1-O2-P3-O4 -43°; O2-P3-O5-C6 -172°; O2-P3-O7-C8 78°; P3-O7-C8-C9 84°; C8-C9-C10-O11 -101°; hydrogen bond O11-H···O4 1.91 Å | 0.000
2: C1-O2-P3-O4 -180°; O2-P3-O5-C6 91°; O2-P3-O7-C8 179°; P3-O7-C8-C9 84°; C8-C9-C10-O11 -101°; hydrogen bond O11-H···O4 1.93 Å | 0.032
3: C1-O2-P3-O4 54°; O2-P3-O5-C6 55°; O2-P3-O7-C8 132°; P3-O7-C8-C9 56°; C8-C9-C10-O11 -104°; hydrogen bond O11-H···O4 1.95 Å | 0.088
4: C1-O2-P3-O4 52°; O2-P3-O5-C6 169°; O2-P3-O7-C8 54°; P3-O7-C8-C9 175°; C8-C9-C10-O11 121° | 0.179

## COP(=O)(OC)O/C=C/Cc1ccccc1

1: C1-O2-P3-O4 -177°; O2-P3-O5-C6 178°; O2-P3-O7-C8 -95°; P3-O7-C8-C9 161°; C8-C9-C10-C11 118° | 0.000
2: C1-O2-P3-O4 -45°; O2-P3-O5-C6 81°; O2-P3-O7-C8 -160°; P3-O7-C8-C9 -164°; C8-C9-C10-C11 -1° | 0.003
3: C1-O2-P3-O4 -179°; O2-P3-O5-C6 177°; O2-P3-O7-C8 -97°; P3-O7-C8-C9 171°; C8-C9-C10-C11 -116° | 0.006
4: C1-O2-P3-O4 -52°; O2-P3-O5-C6 -171°; O2-P3-O7-C8 -55°; P3-O7-C8-C9 -178°; C8-C9-C10-C11 0° | 0.028
5: C1-O2-P3-O4 -176°; O2-P3-O5-C6 175°; O2-P3-O7-C8 -73°; P3-O7-C8-C9 -5°; C8-C9-C10-C11 1° | 0.047

## COP(=O)(OC)O/C=C\Cc1ccccc1

1: C1-O2-P3-O4 177°; O2-P3-O5-C6 -177°; O2-P3-O7-C8 91°; P3-O7-C8-C9 -164°; C8-C9-C10-C11 67° | 0.000
2: C1-O2-P3-O4 -51°; O2-P3-O5-C6 77°; O2-P3-O7-C8 -140°; P3-O7-C8-C9 163°; C8-C9-C10-C11 -66° | 0.010
3: C1-O2-P3-O4 -53°; O2-P3-O5-C6 166°; O2-P3-O7-C8 -156°; P3-O7-C8-C9 -149°; C8-C9-C10-C11 94° | 0.015
4: C1-O2-P3-O4 52°; O2-P3-O5-C6 -170°; O2-P3-O7-C8 -46°; P3-O7-C8-C9 152°; C8-C9-C10-C11 -70° | 0.018
5: C1-O2-P3-O4 -52°; O2-P3-O5-C6 -170°; O2-P3-O7-C8 -55°; P3-O7-C8-C9 -172°; C8-C9-C10-C11 113° | 0.056